Calculated enthalpies of isomers (gas phase, 298.15 K, from a machine-learned potential, ±0.3 kcal/mol):

C13H17F3N2O2S:

isomer,enthalpy above the lowest of these (kcal/mol)
C#C[C@@H]1N[C@@](O)(S)C[C@H](C=C)C[C@@H]1NC(=C)OC(F)(F)F,2.0
C#C[C@@H]1N[C@@](O)(S)C[C@H](C=C)C[C@H]1NC(=C)OC(F)(F)F,2.2
C#C[C@@H]1N[C@](O)(S)C[C@@H](C=C)C[C@@H]1NC(=C)OC(F)(F)F,0.0
C#C[C@@H]1N[C@@](O)(S)C[C@@H](C=C)C[C@@H]1NC(=C)OC(F)(F)F,1.2

C11H14F3N5O2S:

isomer,enthalpy above the lowest of these (kcal/mol)
C[C@@]12C[C@@H](C(F)(F)F)CC[C@]1(C(=O)Oc1nnns1)NCN2,0.5
C[C@@]12C[C@H](C(F)(F)F)CC[C@@]1(C(=O)Oc1nnns1)NCN2,6.1
C[C@@]12C[C@H](C(F)(F)F)CC[C@]1(C(=O)Oc1nnns1)NCN2,0.0
C[C@@]12C[C@@H](C(F)(F)F)CC[C@@]1(C(=O)Oc1nnns1)NCN2,11.6

C13H22O2Si:

isomer,enthalpy above the lowest of these (kcal/mol)
C[Si](C)(C)C[C@@H](O)[C@H](O)Cc1ccccc1,0.0
C[Si](C)(C)C[C@@H](O)[C@@H](O)Cc1ccccc1,0.4

C10H18O3Si:

isomer,enthalpy above the lowest of these (kcal/mol)
CC(=O)C/C(O)=C/C(=O)C[Si](C)(C)C,0.0
CC(=O)C/C(O)=C\C(=O)C[Si](C)(C)C,6.7